**Vibrations (calculated, isolated molecules, harmonic)**

C[C@H](C/N=C/c1ccccc1)NNC[P@](C)Oc1snnc1Cl, C14H19ClN5OPS

Harmonic vibrations (cm^-1): 17, 25, 39, 46, 54, 63, 78, 82, 95, 114, 119, 159, 169, 174, 194, 201, 209, 224, 243, 254, 269, 284, 307, 332, 345, 393, 411, 425, 430, 438, 477, 502, 526, 547, 554, 580, 620, 626, 657, 668, 683, 703, 718, 766, 785, 815, 850, 858, 860, 875, 879, 896, 931, 934, 947, 958, 962, 987, 992, 994, 1010, 1018, 1046, 1057, 1085, 1104, 1132, 1140, 1153, 1174, 1192, 1196, 1237, 1248, 1264, 1272, 1283, 1295, 1317, 1323, 1325, 1333, 1351, 1374, 1391, 1407, 1416, 1456, 1462, 1465, 1476, 1481, 1486, 1504, 1508, 1532, 1545, 1577, 1630, 1652, 1706, 2980, 2989, 3002, 3011, 3030, 3037, 3069, 3081, 3113, 3117, 3126, 3137, 3172, 3183, 3194, 3204, 3210, 3426, 3454
Zero-point energy: 8.896 eV
Entropy at 298.15 K (vibrations below 60 cm^-1 counted as 60): 683.9 J/(mol K)
Rotational constants (GHz): 0.278, 0.151, 0.148

C[C@H](C/N=C\c1ccccc1)NNC[P@@](C)Oc1snnc1Cl, C14H19ClN5OPS

Harmonic vibrations (cm^-1): 12, 18, 36, 44, 53, 62, 66, 101, 103, 109, 113, 161, 166, 176, 188, 201, 206, 215, 234, 249, 261, 286, 314, 338, 361, 411, 419, 427, 432, 440, 454, 494, 517, 540, 584, 621, 624, 637, 679, 696, 711, 726, 728, 756, 767, 786, 828, 836, 862, 864, 868, 895, 911, 918, 941, 942, 958, 965, 984, 992, 1000, 1012, 1017, 1048, 1077, 1087, 1102, 1154, 1173, 1174, 1198, 1210, 1220, 1227, 1237, 1274, 1275, 1281, 1307, 1319, 1325, 1345, 1354, 1377, 1390, 1414, 1424, 1458, 1468, 1472, 1477, 1481, 1486, 1497, 1507, 1528, 1532, 1538, 1625, 1648, 1698, 2954, 2966, 3034, 3036, 3040, 3082, 3083, 3090, 3114, 3128, 3142, 3145, 3166, 3180, 3188, 3196, 3208, 3436, 3462
Zero-point energy: 8.888 eV
Entropy at 298.15 K (vibrations below 60 cm^-1 counted as 60): 683.1 J/(mol K)
Rotational constants (GHz): 0.281, 0.173, 0.163

C[C@H](C/N=N/c1ccc2ccccc2n1)c1ccc(N(C)C)cc1, C20H22N4

Harmonic vibrations (cm^-1): 6, 17, 21, 30, 59, 63, 70, 114, 128, 159, 172, 174, 186, 209, 226, 245, 263, 267, 315, 345, 362, 371, 404, 418, 436, 446, 460, 485, 487, 519, 529, 542, 557, 565, 621, 630, 650, 691, 723, 745, 768, 783, 793, 801, 814, 820, 834, 849, 888, 900, 912, 938, 948, 969, 970, 971, 976, 1001, 1003, 1026, 1035, 1038, 1065, 1085, 1119, 1125, 1134, 1146, 1156, 1158, 1163, 1168, 1197, 1213, 1222, 1233, 1248, 1264, 1265, 1285, 1295, 1333, 1337, 1354, 1371, 1376, 1382, 1384, 1414, 1415, 1446, 1457, 1464, 1480, 1485, 1496, 1499, 1501, 1504, 1505, 1518, 1536, 1541, 1565, 1580, 1614, 1616, 1640, 1666, 1667, 2979, 2985, 3032, 3036, 3042, 3088, 3089, 3097, 3112, 3121, 3133, 3142, 3167, 3170, 3177, 3180, 3190, 3203, 3213, 3219, 3220, 3232
Zero-point energy: 10.431 eV
Entropy at 298.15 K (vibrations below 60 cm^-1 counted as 60): 644.1 J/(mol K)
Rotational constants (GHz): 1.171, 0.061, 0.060